Geometry (calculated, isolated molecules, Å, at the energy minimum)

24
C11H9NO2S
O -2.832 2.064 1.718
H 3.010 -2.469 -2.347
C 0.919 -0.616 -0.415
H -1.639 3.222 2.952
C 0.086 -2.869 -0.663
H -3.654 2.533 1.879
H 2.769 -0.180 -1.387
C -1.779 2.974 1.895
C 2.026 -0.942 -1.202
H -2.024 4.165 -0.129
S -2.106 4.600 1.134
H -0.900 -1.358 0.473
O 1.827 1.486 0.131
H -0.654 -3.626 -0.452
C -0.048 -1.586 -0.149
C -0.519 2.397 1.352
C 1.188 -3.180 -1.458
C -0.461 1.250 0.671
C 1.325 -4.503 -1.998
N 1.436 -5.570 -2.432
H 0.386 2.968 1.519
C 0.839 0.774 0.137
C 2.161 -2.214 -1.730
H -1.359 0.678 0.502
SMILES: N#Cc1ccc(C(=O)/C=C/[C@H](O)S)cc1

20
C6H10FNO2
C 0.865 -0.098 0.635
H -0.388 0.090 -2.104
H -2.348 0.876 1.482
C -1.156 -0.274 -1.426
N -1.300 0.653 -0.311
H 2.531 0.414 -0.556
H -2.101 -0.324 -1.965
H 0.014 2.515 -0.948
O 0.663 1.889 -0.616
H 0.457 -0.813 1.338
C 2.928 -1.430 0.500
H -1.951 -0.814 1.102
H -3.214 0.027 0.199
H -0.279 1.588 1.196
C -0.029 1.052 0.272
H -0.888 -1.287 -1.103
O 4.015 -1.678 0.098
C -2.243 0.155 0.674
F 2.332 -2.259 1.390
C 2.091 -0.281 0.142
SMILES: CN(C)[C@H](O)/C=C/C(=O)F

52
C15H30N4O3
C 0.633 -3.037 -2.154
O 1.945 1.075 0.245
H -1.725 -1.985 -2.911
C -1.359 0.876 -3.583
C -1.511 1.614 2.244
H 4.229 -1.553 0.745
H -2.464 1.737 2.785
H 4.487 -2.725 -0.571
C -1.140 2.966 1.631
H 1.052 -2.509 -3.012
H 2.506 0.545 -0.340
H -2.777 3.893 0.491
N 1.465 0.058 1.146
C -0.480 -0.237 -3.097
H 1.386 -4.139 -0.463
H -0.086 2.948 1.347
C 4.250 -1.683 -0.341
H -0.171 -1.171 1.321
H 2.125 -2.223 0.665
H -1.952 -0.780 -1.661
H 0.320 0.229 -2.510
H -1.279 3.790 2.328
O -2.522 1.027 -3.290
H -1.467 3.306 -0.503
H -3.731 1.745 0.748
C -1.834 0.756 1.003
H -0.265 1.229 -0.258
C -1.200 -1.279 -2.261
N -0.495 1.070 3.135
H -0.890 -2.682 -0.678
N -0.734 0.413 0.116
H -2.339 -0.173 1.284
H 0.387 1.393 5.001
C 0.268 -0.527 0.541
H -2.910 1.411 -0.778
N 0.718 -1.303 -0.606
H 1.122 0.593 1.942
C 1.924 -2.061 -0.398
C -0.263 -2.089 -1.364
H 2.658 -3.716 -1.611
C 1.731 -3.371 -1.158
H 5.021 -1.046 -0.766
H -1.205 2.161 4.835
C -2.759 1.717 0.254
H 0.206 2.835 4.009
C -0.276 1.907 4.309
H 0.019 -0.660 -3.973
H -0.808 0.158 3.449
H -0.861 1.605 -4.248
C -2.055 3.086 0.387
O 3.019 -1.289 -0.912
H 0.088 -3.906 -2.516
SMILES: CN[C@H]1CCC[C@H]1N[C@H](NO)N1[C@@H](CCC=O)CC[C@H]1OC

52
C15H30N4O3
C 2.397 0.267 0.828
C 0.438 1.775 -3.013
H -3.426 0.736 0.018
O 1.589 1.467 4.905
C -3.474 -2.034 0.805
H -3.124 -3.050 0.636
H -0.194 -3.539 -0.359
H 3.100 1.635 -2.159
H -1.700 -1.819 2.098
C 0.563 -1.288 0.173
C -2.393 -1.203 1.526
C 3.128 1.060 3.108
H 3.543 -0.001 -1.660
H -2.850 -0.492 2.217
N 1.254 -0.038 -0.035
H -1.718 1.123 -1.666
C -3.723 -1.324 -0.546
H 0.023 0.907 -3.535
N 1.270 -2.372 -0.518
H -1.166 0.453 0.766
H -4.381 -2.103 1.403
H 3.563 1.673 5.191
C 2.916 0.860 -1.419
H -4.776 -1.096 -0.706
C -1.694 -0.438 0.409
H -0.245 2.615 -3.118
H 2.213 -2.416 -0.144
H -4.098 1.648 -2.164
H 3.812 0.207 3.183
H 2.711 2.290 0.182
C -2.861 -0.056 -0.500
C 2.728 1.429 4.509
C -3.486 0.875 -2.648
H 1.322 -0.001 2.680
H 3.039 -0.621 0.960
H 1.391 2.043 -3.476
C 1.952 0.750 2.200
C 1.456 0.417 -1.381
O 0.716 -3.616 -0.045
H 0.529 -1.473 1.251
H -4.141 0.048 -2.916
H -3.074 1.287 -3.567
H -0.794 -1.051 -1.307
H 1.232 -0.369 -2.108
H 3.735 1.883 2.719
C 3.160 1.309 0.016
N -2.404 0.389 -1.806
H -3.386 -1.941 -1.378
N -0.785 -1.317 -0.326
H 1.330 1.637 2.070
O 0.571 1.516 -1.631
H 4.215 1.359 0.279
SMILES: CN[C@H]1CCC[C@H]1N[C@@H](NO)N1[C@H](CCC=O)CC[C@@H]1OC

52
C15H30N4O3
C -2.414 -1.075 -1.311
H 2.242 2.644 0.797
H 1.264 -1.969 0.405
H -3.866 2.073 -1.179
H 2.739 2.567 2.478
H -2.653 -1.797 -3.349
H 3.257 -0.314 -0.523
C 2.499 1.959 1.607
H 4.224 0.713 2.045
N -0.991 -0.785 -0.967
H -4.165 -0.112 -2.057
N -1.507 -0.498 1.290
H 1.192 0.449 5.153
H -1.445 2.317 -1.883
H 3.205 -1.102 1.044
H -3.362 1.028 0.161
H 1.108 0.643 -0.248
C 3.646 1.033 1.178
H -0.797 -3.443 -1.593
H -2.908 -1.403 -0.398
O -1.184 2.416 0.103
H -1.250 0.484 1.226
C 1.443 0.073 0.625
C -0.196 -1.434 -2.007
H -0.347 -0.727 2.815
H 0.818 -1.609 -1.644
H 2.120 -0.338 3.126
H -0.944 -2.317 0.529
H -2.670 0.463 -2.775
C -3.133 0.163 -1.831
H -3.115 -2.986 -2.133
H -0.631 -3.111 -3.324
C 0.736 0.461 -3.048
C 1.219 1.092 4.276
O -0.141 -0.638 -3.171
C -1.812 2.064 -0.870
C -3.123 1.337 -0.854
H 0.375 1.589 1.802
H 2.041 1.805 4.395
H 0.426 1.135 -2.248
H 1.757 0.121 -2.845
O -1.292 -0.915 2.628
N 0.732 -1.185 0.744
C 2.957 -0.178 0.515
C -2.399 -2.202 -2.370
C -0.661 -1.264 0.395
N 1.310 0.267 3.080
C 1.307 1.024 1.833
C -0.956 -2.696 -2.373
H 0.286 1.653 4.241
H 0.719 0.991 -3.996
H 4.340 1.533 0.505
SMILES: CN[C@H]1CCC[C@H]1N[C@@H](NO)N1[C@@H](CCC=O)CC[C@H]1OC

20
C6H11PSSi
H -0.586 3.276 0.546
H 2.991 -1.221 -0.151
P 1.247 -0.779 -1.779
H -3.306 0.984 2.682
H 0.802 2.211 -1.416
H 1.621 -2.317 0.116
C -0.432 2.214 0.424
C 2.236 -1.831 -0.642
S -0.503 -0.299 0.785
C 0.318 1.642 -0.636
H 2.743 -2.596 -1.230
H -0.867 -1.470 -2.752
C -0.080 -1.980 -2.200
H -1.322 1.111 4.013
H -0.511 -2.448 -1.315
C -0.951 1.281 1.293
Si -1.981 1.621 2.796
H 0.342 -2.754 -2.841
C 0.376 0.271 -0.584
H -2.138 3.084 2.891
SMILES: CP(C)c1ccc([SiH3])s1